Relaxed molecules: calculated positions (bohr); atoms in the order of the SMILES, hydrogens last

## COc1ccc([C@H]2C(=O)NC(=O)[C@@H]2C(F)F)cc1

| atom | x (bohr) | y (bohr) | z (bohr) |
| --- | --- | --- | --- |
| C1 | -7.998 | -1.844 | 4.446 |
| O2 | -7.156 | 0.202 | 2.942 |
| C3 | -4.885 | -0.071 | 1.780 |
| C4 | -4.104 | 1.971 | 0.300 |
| C5 | -1.816 | 1.878 | -0.957 |
| C6 | -0.251 | -0.244 | -0.773 |
| C7 | 2.301 | -0.318 | -2.026 |
| C8 | 2.346 | 0.970 | -4.606 |
| O9 | 0.940 | 0.619 | -6.352 |
| N10 | 4.360 | 2.656 | -4.627 |
| C11 | 5.702 | 2.782 | -2.403 |
| O12 | 7.546 | 4.059 | -2.017 |
| C13 | 4.414 | 1.015 | -0.535 |
| C14 | 6.348 | -0.751 | 0.596 |
| F15 | 7.308 | -2.273 | -1.240 |
| F16 | 5.224 | -2.280 | 2.320 |
| C17 | -1.053 | -2.262 | 0.696 |
| C18 | -3.355 | -2.199 | 1.976 |
| H19 | -9.810 | -1.271 | 5.211 |
| H20 | -6.687 | -2.221 | 5.991 |
| H21 | -8.235 | -3.550 | 3.315 |
| H22 | -5.325 | 3.601 | 0.155 |
| H23 | -1.258 | 3.470 | -2.116 |
| H24 | 2.828 | -2.282 | -2.368 |
| H25 | 4.831 | 3.664 | -6.170 |
| H26 | 3.642 | 2.162 | 0.993 |
| H27 | 7.912 | 0.236 | 1.494 |
| H28 | 0.134 | -3.918 | 0.872 |
| H29 | -3.915 | -3.805 | 3.100 |

## CP(C)[C@H](O)CC(F)F

| atom | x (bohr) | y (bohr) | z (bohr) |
| --- | --- | --- | --- |
| C1 | -3.772 | -0.940 | 1.549 |
| P2 | -2.065 | -1.494 | -1.418 |
| C3 | -1.069 | -4.775 | -0.880 |
| C4 | 0.970 | 0.127 | -0.678 |
| O5 | 2.078 | -0.524 | 1.695 |
| C6 | 0.598 | 2.969 | -0.641 |
| C7 | 3.055 | 4.367 | -0.321 |
| F8 | 4.620 | 3.868 | -2.305 |
| F9 | 2.609 | 6.899 | -0.342 |
| H10 | -4.475 | 0.992 | 1.617 |
| H11 | -2.575 | -1.292 | 3.187 |
| H12 | -5.401 | -2.197 | 1.611 |
| H13 | -0.316 | -5.083 | 1.015 |
| H14 | -2.696 | -6.011 | -1.124 |
| H15 | 0.341 | -5.317 | -2.281 |
| H16 | 2.270 | -0.351 | -2.216 |
| H17 | 2.665 | -2.236 | 1.605 |
| H18 | -0.632 | 3.497 | 0.925 |
| H19 | -0.270 | 3.598 | -2.399 |
| H20 | 4.063 | 3.903 | 1.405 |

## CC(C)(C)CO/C=C/C(F)F

| atom | x (bohr) | y (bohr) | z (bohr) |
| --- | --- | --- | --- |
| C1 | -3.983 | -1.120 | 2.174 |
| C2 | -1.342 | -2.170 | 1.677 |
| C3 | -1.538 | -4.832 | 0.584 |
| C4 | 0.181 | -2.226 | 4.126 |
| C5 | 0.002 | -0.552 | -0.278 |
| O6 | 0.222 | 1.967 | 0.647 |
| C7 | 1.361 | 3.629 | -0.890 |
| C8 | 2.324 | 3.209 | -3.187 |
| C9 | 3.503 | 5.324 | -4.573 |
| F10 | 5.962 | 4.791 | -5.147 |
| F11 | 2.327 | 5.710 | -6.835 |
| H12 | -4.978 | -2.314 | 3.528 |
| H13 | -3.885 | 0.786 | 2.942 |
| H14 | -5.090 | -1.064 | 0.436 |
| H15 | 0.327 | -5.621 | 0.200 |
| H16 | -2.490 | -6.077 | 1.920 |
| H17 | -2.619 | -4.840 | -1.170 |
| H18 | -0.761 | -3.418 | 5.519 |
| H19 | 0.379 | -0.337 | 4.915 |
| H20 | 2.067 | -2.995 | 3.801 |
| H21 | 1.895 | -1.297 | -0.653 |
| H22 | -1.061 | -0.529 | -2.053 |
| H23 | 1.437 | 5.483 | -0.033 |
| H24 | 2.294 | 1.398 | -4.120 |
| H25 | 3.469 | 7.102 | -3.534 |

## Nc1ccc(/C=C/C=C/C=O)cc1

| atom | x (bohr) | y (bohr) | z (bohr) |
| --- | --- | --- | --- |
| N1 | 2.549 | -7.530 | 4.772 |
| C2 | 1.870 | -5.539 | 3.199 |
| C3 | 1.408 | -3.135 | 4.200 |
| C4 | 0.638 | -1.171 | 2.659 |
| C5 | 0.291 | -1.525 | 0.057 |
| C6 | -0.497 | 0.482 | -1.651 |
| C7 | -0.955 | 2.919 | -1.062 |
| C8 | -1.715 | 4.742 | -2.932 |
| C9 | -2.182 | 7.202 | -2.466 |
| C10 | -2.935 | 8.891 | -4.511 |
| O11 | -3.387 | 11.123 | -4.253 |
| C12 | 0.744 | -3.939 | -0.918 |
| C13 | 1.518 | -5.917 | 0.613 |
| H14 | 3.450 | -8.963 | 3.910 |
| H15 | 3.403 | -7.020 | 6.390 |
| H16 | 1.652 | -2.820 | 6.206 |
| H17 | 0.304 | 0.661 | 3.496 |
| H18 | -0.726 | -0.077 | -3.614 |
| H19 | -0.754 | 3.587 | 0.862 |
| H20 | -1.914 | 4.066 | -4.862 |
| H21 | -2.020 | 8.003 | -0.590 |
| H22 | -3.076 | 7.985 | -6.390 |
| H23 | 0.488 | -4.265 | -2.921 |
| H24 | 1.851 | -7.768 | -0.194 |

## COC/C(O)=C/C(=O)C[C@H]1CO1

| atom | x (bohr) | y (bohr) | z (bohr) |
| --- | --- | --- | --- |
| C1 | 3.928 | -4.185 | 0.108 |
| O2 | 4.933 | -2.280 | -1.482 |
| C3 | 5.535 | -0.072 | -0.156 |
| C4 | 3.297 | 1.589 | 0.393 |
| O5 | 3.836 | 3.426 | 2.004 |
| C6 | 0.976 | 1.264 | -0.651 |
| C7 | -1.069 | 2.924 | 0.031 |
| O8 | -0.792 | 4.717 | 1.515 |
| C9 | -3.663 | 2.365 | -1.023 |
| C10 | -4.947 | 0.416 | 0.603 |
| C11 | -6.630 | -1.483 | -0.482 |
| O12 | -4.112 | -2.130 | 0.267 |
| H13 | 2.151 | -3.595 | 0.978 |
| H14 | 3.589 | -5.828 | -1.073 |
| H15 | 5.280 | -4.675 | 1.591 |
| H16 | 6.470 | -0.490 | 1.643 |
| H17 | 6.860 | 1.004 | -1.311 |
| H18 | 2.248 | 4.403 | 2.212 |
| H19 | 0.666 | -0.282 | -1.938 |
| H20 | -4.756 | 4.110 | -1.008 |
| H21 | -3.521 | 1.643 | -2.947 |
| H22 | -5.216 | 0.943 | 2.565 |
| H23 | -8.110 | -2.306 | 0.664 |
| H24 | -6.947 | -1.481 | -2.504 |

## CC(=O)O/C=C/C=N/C(F)(F)F

| atom | x (bohr) | y (bohr) | z (bohr) |
| --- | --- | --- | --- |
| C1 | 1.436 | -5.387 | -5.435 |
| C2 | 1.429 | -4.429 | -2.783 |
| O3 | 2.154 | -5.515 | -0.939 |
| O4 | 0.435 | -2.024 | -2.712 |
| C5 | 0.308 | -0.890 | -0.404 |
| C6 | -0.631 | 1.446 | -0.195 |
| C7 | -0.756 | 2.624 | 2.260 |
| N8 | -1.643 | 4.860 | 2.515 |
| C9 | -1.656 | 5.781 | 5.032 |
| F10 | -2.573 | 8.110 | 5.088 |
| F11 | -3.087 | 4.361 | 6.566 |
| F12 | 0.665 | 5.852 | 6.047 |
| H13 | 2.553 | -4.129 | -6.617 |
| H14 | 2.218 | -7.279 | -5.470 |
| H15 | -0.484 | -5.392 | -6.172 |
| H16 | 1.005 | -1.997 | 1.164 |
| H17 | -1.306 | 2.485 | -1.817 |
| H18 | -0.065 | 1.528 | 3.865 |

## O=C/C=C/[C@H](O)Br

| atom | x (bohr) | y (bohr) | z (bohr) |
| --- | --- | --- | --- |
| O1 | -2.618 | -5.705 | 1.077 |
| C2 | -2.004 | -3.957 | -0.261 |
| C3 | -0.623 | -1.726 | 0.646 |
| C4 | -0.025 | 0.116 | -0.973 |
| C5 | 1.365 | 2.439 | -0.254 |
| O6 | 2.032 | 2.390 | 2.252 |
| Br7 | -0.906 | 5.359 | -0.998 |
| H8 | -2.463 | -3.952 | -2.299 |
| H9 | -0.128 | -1.640 | 2.625 |
| H10 | -0.558 | -0.020 | -2.946 |
| H11 | 2.951 | 2.809 | -1.512 |
| H12 | 2.977 | 3.891 | 2.642 |

## C#CC[C@H]1C[C@H]1O

| atom | x (bohr) | y (bohr) | z (bohr) |
| --- | --- | --- | --- |
| C1 | -3.564 | -4.088 | -0.934 |
| C2 | -1.477 | -3.185 | -0.785 |
| C3 | 1.007 | -1.981 | -0.575 |
| C4 | 0.979 | 0.140 | 1.336 |
| C5 | 2.499 | 2.500 | 0.827 |
| C6 | -0.314 | 2.560 | 0.623 |
| O7 | -1.296 | 2.794 | -1.817 |
| H8 | -5.382 | -4.923 | -1.067 |
| H9 | 1.541 | -1.242 | -2.422 |
| H10 | 2.416 | -3.392 | -0.053 |
| H11 | 0.783 | -0.449 | 3.283 |
| H12 | 3.514 | 2.570 | -0.943 |
| H13 | 3.384 | 3.458 | 2.393 |
| H14 | -1.359 | 3.552 | 2.075 |
| H15 | -2.731 | 1.685 | -1.941 |